Computed bonds broken and formed (gas phase, 298.15 K, bond dissociation enthalpies in kJ/mol, machine-learned potential, ±2 kJ/mol):

CC(C=O)c1ccc(F)cc1 + chloromethane, CCl -> CC(C)c1ccc(F)cc1 + O=CCl
Broken: C-C in CC(C=O)c1ccc(F)cc1 295.3, C-Cl in chloromethane, CCl 349.7
Formed: C-C in CC(C)c1ccc(F)cc1 320.8, C-Cl in O=CCl 347.1
ΔH = 645.0 - 667.9 = -22.9 kJ/mol